A relaxed molecule: calculated positions (Å); atoms in the order of the SMILES, hydrogens last

| atom | x (Å) | y (Å) | z (Å) |
| --- | --- | --- | --- |
| N1 | 3.677 | 1.088 | 3.529 |
| C2 | 2.899 | 0.964 | 2.681 |
| C3 | 1.938 | 0.812 | 1.626 |
| C4 | 0.675 | 0.294 | 1.909 |
| C5 | -0.254 | 0.151 | 0.886 |
| C6 | 0.079 | 0.521 | -0.418 |
| C7 | -0.886 | 0.393 | -1.553 |
| O8 | -0.614 | 0.822 | -2.652 |
| C9 | -2.229 | -0.276 | -1.297 |
| C10 | -2.096 | -1.721 | -0.888 |
| O11 | -2.559 | -2.210 | 0.108 |
| O12 | -1.385 | -2.418 | -1.791 |
| C13 | 1.347 | 1.040 | -0.692 |
| C14 | 2.275 | 1.186 | 0.322 |
| H15 | 0.425 | 0.010 | 2.920 |
| H16 | -1.228 | -0.255 | 1.119 |
| H17 | -2.778 | 0.243 | -0.515 |
| H18 | -2.783 | -0.225 | -2.232 |
| H19 | -1.339 | -3.328 | -1.471 |
| H20 | 1.580 | 1.322 | -1.708 |
| H21 | 3.257 | 1.587 | 0.118 |

Bonds of each atom but hydrogen, with their lengths:
N1: C2 1.157
C2: N1 1.157, C3 1.435
C3: C2 1.435, C4 1.394, C14 1.398
C4: C3 1.394, C5 1.389, H15 1.079
C5: C4 1.389, C6 1.396, H16 1.081
C6: C5 1.396, C7 1.495, C13 1.397
C7: C6 1.495, O8 1.211, C9 1.522
O8: C7 1.211
C9: C7 1.522, C10 1.508, H17 1.087, H18 1.088
C10: C9 1.508, O11 1.202, O12 1.344
O11: C10 1.202
O12: C10 1.344, H19 0.966
C13: C6 1.397, C14 1.382, H20 1.080
C14: C3 1.398, C13 1.382, H21 1.080

Double bonds: C7=O8, C10=O11
Triple bond: N1#C2
Aromatic bonds: C3:C4, C3:C14, C4:C5, C5:C6, C6:C13, C13:C14

SMILES: N#Cc1ccc(C(=O)CC(=O)O)cc1